## Weakest bonds (computed, isolated molecules, 298.15 K, ±1.8 kJ/mol)

molecule: weakest bond; bond dissociation enthalpy (kJ/mol)
NCCCOO: O-O; 196.8